Calculated enthalpies of isomers (isolated molecules, 298.15 K):

C12H12N2O2 (±3 kJ/mol):

isomer: ΔH relative to the lowest isomer listed (kJ/mol)
- N#CCC(=O)/C=C/[C@H](O)c1ccc(N)cc1: 26
- N#CC[C@H](O)/C=C\C(=O)c1ccc(N)cc1: 0

C11H19NOS (±1 kJ/mol):

- C1CC[C@H]2CCCO[C@]23SC[C@H]3NC1: 11
- C1CC[C@H]2CCCO[C@]23SC[C@@H]3NC1: 6
- C1CC[C@H]2CCCO[C@@]23SC[C@@H]3NC1: 5
- C1CC[C@H]2CCCO[C@@]23SC[C@H]3NC1: 0

C14H22NO2PS (±1.2 kJ/mol):

- CC[C@]1(O)CCS[C@H](Oc2ccc(P(C)C)cn2)C1: 10
- CC[C@]1(O)CCS[C@@H](Oc2ccc(P(C)C)cn2)C1: 0